Computed bond strengths (gas phase, 298.15 K, machine-learned potential, ±0.5 kcal/mol)

COc1ccccc1C(N)=O

bond,radicals formed,bond dissociation enthalpy (kcal/mol)
C-O,methyl radical ([CH3]) + NC(=O)c1ccccc1[O],62.1
C-H,[CH2]Oc1ccccc1C(N)=O + hydrogen atom ([H]),98.2
C-N,COc1ccccc1[C]=O + amino radical ([NH2]),100.1
C-O,methoxy radical (C[O]) + NC(=O)c1[c]cccc1,100.7
C-C,COc1[c]cccc1 + N[C]=O,101.2
C-H,COc1[c]cccc1C(N)=O + hydrogen atom ([H]),112.0
C-H,COc1c[c]ccc1C(N)=O + hydrogen atom ([H]),112.7
C-H,COc1cc[c]cc1C(N)=O + hydrogen atom ([H]),113.8
N-H,COc1ccccc1C([NH])=O + hydrogen atom ([H]),113.9
C-H,COc1ccc[c]c1C(N)=O + hydrogen atom ([H]),114.9

COc1ccccc1C1CC1

bond,radicals formed,bond dissociation enthalpy (kcal/mol)
C-O,methyl radical ([CH3]) + [O]c1ccccc1C1CC1,61.7
C-H,COc1ccccc1[C]1CC1 + hydrogen atom ([H]),97.0
C-H,[CH2]Oc1ccccc1C1CC1 + hydrogen atom ([H]),97.5
C-O,methoxy radical (C[O]) + [c]1ccccc1C1CC1,100.2
C-H,COc1ccccc1C1[CH]C1 + hydrogen atom ([H]),107.9
C-C,COc1[c]cccc1 + [CH]1CC1,111.4
C-H,COc1ccc[c]c1C1CC1 + hydrogen atom ([H]),111.8
C-H,COc1[c]cccc1C1CC1 + hydrogen atom ([H]),112.2
C-H,COc1c[c]ccc1C1CC1 + hydrogen atom ([H]),112.6
C-H,COc1cc[c]cc1C1CC1 + hydrogen atom ([H]),113.4

COc1ccccc1C=O

bond,radicals formed,bond dissociation enthalpy (kcal/mol)
C-O,methyl radical ([CH3]) + [O]c1ccccc1C=O,65.4
C-H,COc1ccccc1[C]=O + hydrogen atom ([H]),91.4
C-C,COc1[c]cccc1 + formyl radical ([CH]=O),98.1
C-H,[CH2]Oc1ccccc1C=O + hydrogen atom ([H]),98.1
C-O,methoxy radical (C[O]) + O=Cc1[c]cccc1,101.5
C-H,COc1c[c]ccc1C=O + hydrogen atom ([H]),112.4
C-H,COc1[c]cccc1C=O + hydrogen atom ([H]),112.5
C-H,COc1cc[c]cc1C=O + hydrogen atom ([H]),113.8
C-H,COc1ccc[c]c1C=O + hydrogen atom ([H]),114.8

COc1ccccc1CO

bond,radicals formed,bond dissociation enthalpy (kcal/mol)
C-O,methyl radical ([CH3]) + [O]c1ccccc1CO,63.0
C-H,COc1ccccc1[CH]O + hydrogen atom ([H]),81.7
C-O,[CH2]c1ccccc1OC + hydroxyl radical ([OH]),82.0
C-H,[CH2]Oc1ccccc1CO + hydrogen atom ([H]),98.0
C-C,COc1[c]cccc1 + [CH2]O,100.1
C-O,methoxy radical (C[O]) + OCc1[c]cccc1,102.9
O-H,COc1ccccc1C[O] + hydrogen atom ([H]),105.3
C-H,COc1[c]cccc1CO + hydrogen atom ([H]),112.4
C-H,COc1c[c]ccc1CO + hydrogen atom ([H]),112.7
C-H,COc1ccc[c]c1CO + hydrogen atom ([H]),112.8
C-H,COc1cc[c]cc1CO + hydrogen atom ([H]),113.6

COc1ccccc1Cc1ccccc1

bond,radicals formed,bond dissociation enthalpy (kcal/mol)
C-O,methyl radical ([CH3]) + [O]c1ccccc1Cc1ccccc1,63.0
C-H,COc1ccccc1[CH]c1ccccc1 + hydrogen atom ([H]),83.4
C-C,[CH2]c1ccccc1OC + phenyl radical ([c]1ccccc1),90.4
C-C,COc1[c]cccc1 + benzyl radical ([CH2]c1ccccc1),90.9
C-H,[CH2]Oc1ccccc1Cc1ccccc1 + hydrogen atom ([H]),97.5
C-O,methoxy radical (C[O]) + [c]1ccccc1Cc1ccccc1,102.2
C-H,COc1ccccc1Cc1c[c]ccc1 + hydrogen atom ([H]),112.3
C-H,COc1[c]cccc1Cc1ccccc1 + hydrogen atom ([H]),112.3
C-H,COc1ccc[c]c1Cc1ccccc1 + hydrogen atom ([H]),112.5
C-H,COc1ccccc1Cc1[c]cccc1 + hydrogen atom ([H]),112.6
C-H,COc1c[c]ccc1Cc1ccccc1 + hydrogen atom ([H]),112.6
C-H,COc1ccccc1Cc1cc[c]cc1 + hydrogen atom ([H]),112.8
C-H,COc1cc[c]cc1Cc1ccccc1 + hydrogen atom ([H]),113.4

COc1ccccc1Cl

bond,radicals formed,bond dissociation enthalpy (kcal/mol)
C-O,methyl radical ([CH3]) + [O]c1ccccc1Cl,64.0
C-Cl,COc1[c]cccc1 + chlorine atom ([Cl]),95.1
C-H,[CH2]Oc1ccccc1Cl + hydrogen atom ([H]),98.0
C-O,methoxy radical (C[O]) + Clc1[c]cccc1,101.7
C-H,COc1[c]cccc1Cl + hydrogen atom ([H]),112.5
C-H,COc1c[c]ccc1Cl + hydrogen atom ([H]),113.0
C-H,COc1cc[c]cc1Cl + hydrogen atom ([H]),113.8
C-H,COc1ccc[c]c1Cl + hydrogen atom ([H]),114.2

COc1ccccc1F

bond,radicals formed,bond dissociation enthalpy (kcal/mol)
C-O,methyl radical ([CH3]) + [O]c1ccccc1F,63.7
C-H,[CH2]Oc1ccccc1F + hydrogen atom ([H]),97.9
C-O,methoxy radical (C[O]) + Fc1[c]cccc1,100.9
C-H,COc1[c]cccc1F + hydrogen atom ([H]),112.8
C-H,COc1c[c]ccc1F + hydrogen atom ([H]),113.2
C-H,COc1cc[c]cc1F + hydrogen atom ([H]),113.8
C-H,COc1ccc[c]c1F + hydrogen atom ([H]),115.0
C-F,COc1[c]cccc1 + fluorine atom ([F]),123.2

COc1ccccc1NC(C)=O

bond,radicals formed,bond dissociation enthalpy (kcal/mol)
C-O,methyl radical ([CH3]) + CC(=O)Nc1ccccc1[O],57.4
C-N,COc1ccccc1[NH] + acetyl radical (C[C]=O),82.2
C-C,COc1ccccc1N[C]=O + methyl radical ([CH3]),87.9
N-H,COc1ccccc1[N]C(C)=O + hydrogen atom ([H]),97.3
C-H,[CH2]C(=O)Nc1ccccc1OC + hydrogen atom ([H]),97.8
C-H,[CH2]Oc1ccccc1NC(C)=O + hydrogen atom ([H]),98.0
C-O,methoxy radical (C[O]) + CC(=O)Nc1[c]cccc1,103.3
C-N,COc1[c]cccc1 + CC([NH])=O,110.8
C-H,COc1[c]cccc1NC(C)=O + hydrogen atom ([H]),112.6
C-H,COc1c[c]ccc1NC(C)=O + hydrogen atom ([H]),113.1
C-H,COc1cc[c]cc1NC(C)=O + hydrogen atom ([H]),113.4
C-H,COc1ccc[c]c1NC(C)=O + hydrogen atom ([H]),113.5